Enthalpies of isomers (calculated, isolated molecules, 298.15 K)

C10H7N7OS (±1.2 kJ/mol):

isomer: relative enthalpy (kJ/mol)
COc1ncnc2c(/C=N/c3ncsn3)nncc12: 0.0
COc1ncnc2c(/C=N\c3ncsn3)nncc12: 1.1

C12H18O3 (±1 kJ/mol):

COCC[C@@H](O)[C@@H](O)Cc1ccccc1: 0.0
COCC[C@@H](O)[C@H](O)Cc1ccccc1: 0.6

C10H15NO (±0.9 kJ/mol):

C=C[C@@H](N/C=C/C1CC1)C(C)=O: 0.0
C=C[C@@H](N/C=C\C1CC1)C(C)=O: 1.8

C10H12N2O (±1 kJ/mol):

CCC(=O)/N=C/c1ccc(N)cc1: 0.0
CCC(=O)/N=C\c1ccc(N)cc1: 13.6

C9H14O2 (±2 kJ/mol):

CC(C)[C@@H]1CC[C@H](C=O)C1=O: 0.0
C=C[C@@H]1CC[C@@H](CCO)C1=O: 53.9
C=C[C@@H]1CCC[C@H](C(C)=O)O1: 63.9
C=C(C)[C@@H]1CC[C@H](OC)C1=O: 93.9
C=C[C@@H]1CC[C@@H](COC)C1=O: 98.1
CC(=O)[C@@H]1CO[C@@H](C2CC2)C1: 107.2
CC(=O)[C@@H]1C[C@H](C2CC2)CO1: 111.0
O=C[C@@H]1CCC[C@H](C2CC2)O1: 116.2

C16H19F3O3S (±1.4 kJ/mol):

O=S(=O)(c1ccc(OC(F)(F)F)cc1)[C@@]12CCCC[C@@H]1CCC2: 0.0
O=S(=O)(c1ccc(OC(F)(F)F)cc1)[C@@]12CCCC[C@H]1CCC2: 18.8

C11H16N2O4 (±1.1 kJ/mol):

CC(C)(CC(=O)O[C@@H]1C[C@H]1CO)c1cnno1: 0.0
CC(C)(CC(=O)O[C@@H]1C[C@@H]1CO)c1cnno1: 6.7

C6H13BO3 (±0.8 kJ/mol):

CC(C)/C=C/[C@@H](O)B(O)O: 0.0
CC(C)/C=C\[C@@H](O)B(O)O: 3.6